# Calculated binding of pairs of molecules (gas phase, best geometry found, against the relaxed molecules far apart, machine-learned potential, ±0.1 kcal/mol)

pair: energy gained on contact (kcal/mol)
CCC1C=C1 with C#C: 1.8
CP(C)[SiH2]CBr with CN(C)C: 5.0
N=CCCCO with CSC: 4.7
NCC(=O)F with C1CO1: 4.8
O=C1CC[C@@H]1O with OC=O: 9.0
CS/C=C/C#N with Cl: 6.0
CC with O=c1cccc[nH]1: 2.5
N[C@@H]1N[C@@H]1CO with CC=O: 3.8
CN(C=O)CO with COC=O: 5.4
N#CC[N+](=O)[O-] with CC: 3.1
C/N=C(/C)N with CNC(C)=O: 9.7
OCB(O)O with Fc1ccccc1: 3.7

17
CCC1C=C1 and C#C, energy gained on contact 1.8 kcal/mol
C -2.3198 -0.8310 -0.6240
C -1.1865 0.1430 -0.3267
C -0.2078 -0.4238 0.6769
C 0.5171 0.4475 1.6706
C -0.4361 -0.2816 2.1574
H -2.8832 -1.0539 0.2822
H -1.9279 -1.7721 -1.0109
H -3.0113 -0.4280 -1.3623
H -0.6628 0.3851 -1.2560
H -1.5869 1.0806 0.0635
H 0.2922 -1.3303 0.3332
H 1.2915 1.1782 1.8142
H -1.0220 -0.5954 3.0007
C 2.7751 0.6717 -1.1078
C 3.7956 1.0693 -1.6064
H 1.8760 0.3232 -0.6583
H 4.6966 1.4175 -2.0461

24
N=CCCCO and CSC, energy gained on contact 4.7 kcal/mol
N 0.6674 -0.9183 0.5447
C -0.1765 -1.1637 1.4671
C -0.2958 -0.2448 2.6424
C -1.3405 0.8547 2.3973
C -1.1333 1.5728 1.0670
O 0.2064 1.9712 0.8558
H 0.5931 -1.5879 -0.2216
H -0.8684 -2.0082 1.4083
H -0.5609 -0.8088 3.5366
H 0.6747 0.2207 2.8072
H -2.3493 0.4340 2.4092
H -1.2771 1.5696 3.2178
H -1.7376 2.4780 1.0400
H -1.4721 0.9303 0.2478
H 0.7100 1.1642 0.6774
C 2.1761 -1.0457 -2.6932
S 0.4643 -1.5897 -2.8121
C -0.3327 0.0179 -2.6658
H 2.4206 -0.3755 -3.5145
H 2.8044 -1.9307 -2.7570
H 2.3504 -0.5474 -1.7411
H -1.4070 -0.1508 -2.6534
H -0.0345 0.5120 -1.7421
H -0.0818 0.6462 -3.5177